**Calculated geometry and vibrations (gas phase, Å, at the energy minimum)**

**C/N=C(\CC(=O)O)Cc1ccc(Cl)cc1, C11H12ClNO2**

Vibrational wavenumbers, cm⁻¹: 24, 29, 39, 53, 77, 92, 130, 167, 218, 262, 296, 313, 342, 383, 414, 420, 444, 497, 527, 538, 599, 639, 643, 684, 704, 734, 822, 837, 845, 882, 891, 939, 953, 968, 986, 1036, 1058, 1108, 1119, 1122, 1134, 1152, 1194, 1199, 1216, 1223, 1258, 1304, 1316, 1322, 1347, 1400, 1438, 1440, 1470, 1479, 1489, 1515, 1530, 1620, 1646, 1726, 1813, 3031, 3041, 3074, 3107, 3113, 3124, 3134, 3176, 3181, 3211, 3212, 3761
Zero-point energy: 133.3 kcal/mol
Entropy at 298.15 K (vibrations below 60 cm^-1 counted as 60): 514.1 J/(mol K)
Rotational constants (GHz): 1.047, 0.309, 0.285

27
C/N=C(\CC(=O)O)Cc1ccc(Cl)cc1
C -3.389 -1.047 0.746
N -2.344 -0.222 1.317
C -1.118 -0.521 1.181
C -0.549 -1.720 0.443
C -0.488 -1.479 -1.046
O -1.373 -1.001 -1.705
O 0.681 -1.888 -1.573
C -0.081 0.416 1.754
C 0.827 0.938 0.667
C 2.191 0.660 0.659
C 3.010 1.108 -0.372
C 2.449 1.839 -1.408
Cl 3.455 2.394 -2.704
C 1.090 2.132 -1.426
C 0.288 1.678 -0.388
H -3.070 -2.031 0.399
H -3.810 -0.517 -0.107
H -4.175 -1.164 1.489
H -1.175 -2.599 0.595
H 0.449 -1.950 0.807
H 0.632 -1.701 -2.520
H 0.517 -0.114 2.499
H -0.609 1.228 2.251
H 2.624 0.086 1.467
H 4.068 0.890 -0.377
H 0.673 2.701 -2.242
H -0.774 1.886 -0.403

**C/N=C(\CC(=O)O)Cc1ccc(OC)cc1, C12H15NO3**

Vibrational wavenumbers, cm⁻¹: 29, 33, 44, 56, 74, 88, 100, 142, 181, 206, 260, 264, 286, 335, 358, 372, 423, 438, 451, 516, 521, 530, 563, 602, 646, 650, 700, 733, 768, 821, 842, 847, 878, 890, 939, 943, 961, 984, 1031, 1057, 1083, 1108, 1126, 1135, 1152, 1183, 1196, 1196, 1213, 1216, 1226, 1260, 1285, 1316, 1318, 1338, 1360, 1400, 1439, 1454, 1470, 1478, 1480, 1488, 1506, 1516, 1518, 1554, 1629, 1665, 1725, 1811, 3020, 3028, 3037, 3075, 3088, 3105, 3110, 3125, 3136, 3158, 3170, 3177, 3205, 3219, 3763
Zero-point energy: 159.9 kcal/mol
Entropy at 298.15 K (vibrations below 60 cm^-1 counted as 60): 536.2 J/(mol K)
Rotational constants (GHz): 1.081, 0.312, 0.286

31
C/N=C(\CC(=O)O)Cc1ccc(OC)cc1
C 1.058 4.235 -0.180
N -0.149 3.434 -0.165
C -0.197 2.301 -0.736
C 0.933 1.615 -1.487
C 1.880 0.924 -0.537
O 2.337 1.418 0.460
O 2.186 -0.323 -0.942
C -1.469 1.494 -0.637
C -1.206 0.141 -0.023
C -0.697 0.047 1.277
C -0.402 -1.180 1.841
C -0.611 -2.354 1.113
O -0.289 -3.510 1.752
C -0.493 -4.713 1.039
C -1.119 -2.283 -0.179
C -1.408 -1.034 -0.732
H 1.804 3.939 -0.921
H 1.525 4.170 0.801
H 0.778 5.272 -0.352
H 1.520 2.342 -2.048
H 0.533 0.885 -2.186
H 2.781 -0.683 -0.272
H -1.886 1.357 -1.638
H -2.179 2.070 -0.047
H -0.515 0.952 1.844
H -0.006 -1.256 2.843
H -1.546 -4.846 0.782
H 0.108 -4.740 0.129
H -0.180 -5.512 1.703
H -1.291 -3.174 -0.763
H -1.799 -0.987 -1.741

**C/N=C(/CC(=O)O)NC(C)=O, C6H10N2O3**

Vibrational wavenumbers, cm⁻¹: 42, 57, 71, 87, 104, 154, 190, 195, 272, 289, 340, 384, 427, 519, 531, 590, 605, 610, 642, 661, 718, 879, 904, 950, 994, 1024, 1059, 1071, 1099, 1163, 1171, 1229, 1261, 1299, 1356, 1402, 1427, 1434, 1449, 1473, 1491, 1496, 1524, 1540, 1726, 1786, 1817, 2988, 3047, 3052, 3090, 3126, 3138, 3150, 3174, 3639, 3776
Zero-point energy: 105.3 kcal/mol
Entropy at 298.15 K (vibrations below 60 cm^-1 counted as 60): 458.2 J/(mol K)
Rotational constants (GHz): 1.249, 0.995, 0.642

21
C/N=C(/CC(=O)O)NC(C)=O
C -2.101 1.914 -0.602
N -2.067 0.661 0.130
C -0.934 0.128 0.360
C -0.892 -1.165 1.115
C -0.349 -2.294 0.280
O -0.145 -2.258 -0.905
O -0.154 -3.395 1.026
N 0.272 0.692 -0.072
C 1.560 0.244 0.155
C 2.605 0.995 -0.629
O 1.831 -0.672 0.899
H -3.130 2.249 -0.681
H -1.711 1.801 -1.619
H -1.528 2.700 -0.097
H -0.294 -1.094 2.019
H -1.919 -1.403 1.386
H 0.180 -4.072 0.423
H 0.184 1.474 -0.696
H 3.571 0.835 -0.165
H 2.631 0.598 -1.644
H 2.390 2.061 -0.683

**C/N=C(/CC(=O)O)[S@](C)=O, C5H9NO3S**

Vibrational wavenumbers, cm⁻¹: 59, 90, 132, 153, 189, 190, 223, 246, 254, 274, 337, 400, 451, 467, 519, 585, 642, 692, 781, 892, 916, 924, 966, 985, 1024, 1071, 1093, 1118, 1175, 1216, 1286, 1309, 1341, 1436, 1447, 1457, 1464, 1477, 1489, 1519, 1711, 1835, 3019, 3053, 3073, 3100, 3131, 3161, 3164, 3166, 3356
Zero-point energy: 91.6 kcal/mol
Entropy at 298.15 K (vibrations below 60 cm^-1 counted as 60): 432.0 J/(mol K)
Rotational constants (GHz): 1.505, 0.993, 0.741

19
C/N=C(/CC(=O)O)[S@](C)=O
C -1.466 0.235 2.160
N -0.539 -0.700 1.550
C 0.300 -0.328 0.685
C 1.290 -1.291 0.083
C 0.979 -1.641 -1.371
O 0.511 -2.699 -1.687
O 1.252 -0.693 -2.273
S 0.500 1.420 0.132
C -0.922 1.449 -0.972
O 1.722 1.431 -0.734
H -2.453 0.074 1.725
H -1.537 0.000 3.219
H -1.191 1.286 2.048
H 1.234 -2.207 0.662
H 2.291 -0.863 0.141
H 1.597 0.112 -1.824
H -0.920 2.430 -1.441
H -1.826 1.316 -0.382
H -0.821 0.667 -1.720

**C/N=C(\CC(=O)O)[S@](C)=O, C5H9NO3S**

Vibrational wavenumbers, cm⁻¹: 28, 40, 90, 100, 172, 208, 218, 253, 273, 295, 346, 378, 430, 477, 552, 610, 680, 705, 794, 897, 920, 938, 964, 988, 1012, 1057, 1093, 1114, 1159, 1225, 1286, 1300, 1333, 1439, 1454, 1462, 1469, 1472, 1494, 1527, 1716, 1829, 3036, 3051, 3078, 3112, 3150, 3157, 3162, 3173, 3293
Zero-point energy: 91.5 kcal/mol
Entropy at 298.15 K (vibrations below 60 cm^-1 counted as 60): 440.3 J/(mol K)
Rotational constants (GHz): 1.385, 1.074, 0.734

19
C/N=C(\CC(=O)O)[S@](C)=O
C 1.061 -1.759 -1.456
N -0.201 -1.305 -0.878
C -0.183 -0.659 0.204
C 0.978 -0.267 1.079
C 1.472 1.129 0.703
O 2.511 1.305 0.127
O 0.656 2.130 1.026
S -1.813 -0.126 0.830
C -2.279 0.821 -0.620
O -1.516 0.865 1.918
H 0.898 -1.980 -2.505
H 1.374 -2.679 -0.960
H 1.854 -1.017 -1.361
H 0.656 -0.267 2.120
H 1.798 -0.964 0.944
H -0.151 1.785 1.480
H -3.270 1.221 -0.426
H -2.287 0.142 -1.468
H -1.556 1.623 -0.757

**C/N=C(\CC(=O)O)c1cccs1, C8H9NO2S**

Vibrational wavenumbers, cm⁻¹: 34, 52, 71, 86, 114, 147, 176, 274, 281, 360, 419, 436, 479, 552, 566, 593, 635, 654, 685, 724, 761, 786, 857, 874, 906, 921, 925, 1009, 1058, 1088, 1094, 1104, 1146, 1164, 1234, 1274, 1297, 1332, 1379, 1395, 1433, 1472, 1482, 1503, 1524, 1570, 1682, 1817, 3017, 3087, 3096, 3138, 3156, 3213, 3227, 3250, 3768
Zero-point energy: 100.6 kcal/mol
Entropy at 298.15 K (vibrations below 60 cm^-1 counted as 60): 457.0 J/(mol K)
Rotational constants (GHz): 1.239, 0.626, 0.453

21
C/N=C(\CC(=O)O)c1cccs1
C 0.926 1.647 2.288
N 0.417 0.374 1.807
C 0.414 0.124 0.556
C 0.933 1.047 -0.535
C -0.194 1.725 -1.270
O -0.504 1.528 -2.414
O -0.841 2.603 -0.477
C -0.132 -1.158 0.109
C -0.295 -1.621 -1.175
C -0.879 -2.914 -1.216
C -1.143 -3.398 0.034
S -0.696 -2.300 1.267
H 0.801 1.684 3.365
H 0.392 2.489 1.845
H 1.992 1.757 2.070
H 1.506 0.481 -1.264
H 1.569 1.813 -0.097
H -1.559 2.973 -1.007
H -0.032 -1.051 -2.053
H -1.092 -3.453 -2.126
H -1.580 -4.348 0.293